Computed electron affinities of radicals (gas phase, 298.15 K, ±3 kJ/mol)

radical: anion; electron affinity (kJ/mol)
- COCc1cccc(CC[O])c1: COCc1cccc(CC[O-])c1; 208.4
- COCN(c1ccc(Cl)c([O])c1)c1nn[nH]n1: COCN(c1ccc(Cl)c([O-])c1)c1nn[nH]n1; 263.3
- COCN(C1=N[N]N=N1)c1ccc(Cl)c(O)c1: COCN(c1ccc(Cl)c(O)c1)c1nn[n-]n1; 351.1
- [CH2]C(=O)CNS(=O)(=O)c1cccc(C)c1: [CH2-]C(=O)CNS(=O)(=O)c1cccc(C)c1; 263.1
- CC(=O)[CH]NS(=O)(=O)c1cccc(C)c1: CC(=O)[CH-]NS(=O)(=O)c1cccc(C)c1; 222.0
- CC(=O)C[N]S(=O)(=O)c1cccc(C)c1: CC(=O)C[N-]S(=O)(=O)c1cccc(C)c1; 335.0
- CC(c1cnncn1)C(C#N)[N]O: CC(c1cnncn1)C(C#N)[N-]O; 167.5
- CC(c1cnncn1)C(C#N)N[O]: CC(c1cnncn1)C(C#N)N[O-]; 178.9